Reaction energies (computed, gas phase, 298.15 K, ±3 kJ/mol)

reaction                                                                   type                                             heat of reaction (kJ/mol)
COP(=O)(OC)C1CC(C#N)CO1 + C → C#N + COP(=O)(OC)C1CC(C)CO1                  exchange of groups with methane                  34.1
COP(=O)(OC)C1CC(C#N)CO1 + O → CO + COP(=O)(O)C1CC(C#N)CO1                  hydrolysis of the phosphate                      15.7
COP(=O)(OC)C1CC(C#N)CO1 + O → COP(=O)(OC)C1CC(C(N)=O)CO1                   addition of water to the C≡N bond                -77.8
COP(=O)(OC)C1CC(C#N)CO1 + ClCl → COP(=O)(OC)C1CC(Cl)(C#N)CO1 + Cl          chlorination of a saturated carbon               -102.9
CC(C)c1cc(CO)n[nH]1 + ClCl → CC(C)c1[nH]nc(CO)c1Cl + Cl                    chlorination of the aromatic ring                -113.5
CC(C)c1cc(CO)n[nH]1 + O[N+](=O)[O-] → CC(C)c1[nH]nc(CO)c1[N+](=O)[O-] + O  nitration of the aromatic ring with nitric acid  -130.9
CC(C)c1cc(CO)n[nH]1 + C → CCC + Cc1cc(CO)n[nH]1                            exchange of groups with methane                  15.1
CC(C)c1cc(CO)n[nH]1 → CC(C)c1cc(C=O)n[nH]1 + [H][H]                        loss of hydrogen from the alcohol                61.9